# Computed heats of reaction (isolated molecules, 298.15 K, from a machine-learned potential, ±3 kJ/mol)

reaction: type; reaction enthalpy (kJ/mol); Gibbs energy of reaction (kJ/mol); log10 K
- NC(=O)C1CCCC(C(=O)O)N1 + ClCl (chlorine) ⇌ NC(=O)C1NC(C(=O)O)CCC1Cl + Cl (hydrogen chloride): chlorination of a saturated carbon; -130; -127; 22.2
- CC(=O)c1cnc(F)nc1 + CO (methanol) ⇌ COC(C)(O)c1cnc(F)nc1: addition of methanol to the carbonyl group; -35; 20; -3.5
- OC1COC2CNCCC2C1 ⇌ C1=COC2CNCCC2C1 + O (water): loss of water; 29; -20; 3.4
- COC(CBr)(Cc1ccccc1)OC + ClCl (chlorine) ⇌ COC(CBr)(Cc1cccc(Cl)c1)OC + Cl (hydrogen chloride): chlorination of the aromatic ring; -129; -124; 21.8
- O=C(O)c1cccc(OCC(F)(F)F)c1 + ClCl (chlorine) ⇌ O=C(O)c1cccc(OC(Cl)C(F)(F)F)c1 + Cl (hydrogen chloride): chlorination of a saturated carbon; -112; -109; 19.0
- O=S(=O)(CO)NCc1ccccc1 + O[N+](=O)[O-] (nitric acid) ⇌ O=[N+]([O-])c1ccccc1CNS(=O)(=O)CO + O (water): nitration of the aromatic ring with nitric acid; -122; -114; 19.9